Isomers of C16H18O2, computed (isolated molecules, 298.15 K, machine-learned potential, ±0.3 kcal/mol)

isomer: ΔH relative to the lowest isomer listed (kcal/mol)
- C#CC/C=C/CO[C@H](C=C)c1ccc(OC)cc1: 0.0
- C#CC/C=C\CO[C@H](C=C)c1ccc(OC)cc1: 1.1